Electron affinities of radicals, computed (gas phase, 298.15 K, from a machine-learned potential, ±0.02 eV)

| radical | anion | electron affinity (eV) |
| --- | --- | --- |
| CN(C)CC(=N)C([NH])=O | CN(C)CC(=N)C([NH-])=O | 3.196 |